**Conformers (computed, gas phase, atoms numbered as in the SMILES, hydrogens last, from a machine-learned potential, ±0.1 kcal/mol)**

COCCC(=O)Cc1ccc(C)cc1:

{"conformer": "1", "shape": "C1-O2-C3-C4 178°; O2-C3-C4-C5 -62°; C3-C4-C5-O6 -74°; C4-C5-C7-C8 67°; C5-C7-C8-C9 65°", "energy_above_the_lowest_kcal_per_mol": 0.00}
{"conformer": "2", "shape": "C1-O2-C3-C4 179°; O2-C3-C4-C5 64°; C3-C4-C5-O6 84°; C4-C5-C7-C8 -56°; C5-C7-C8-C9 102°", "energy_above_the_lowest_kcal_per_mol": 0.26}
{"conformer": "3", "shape": "C1-O2-C3-C4 179°; O2-C3-C4-C5 -55°; C3-C4-C5-O6 141°; C4-C5-C7-C8 -62°; C5-C7-C8-C9 -55°", "energy_above_the_lowest_kcal_per_mol": 0.70}
{"conformer": "4", "shape": "C1-O2-C3-C4 179°; O2-C3-C4-C5 -55°; C3-C4-C5-O6 138°; C4-C5-C7-C8 -62°; C5-C7-C8-C9 -57°", "energy_above_the_lowest_kcal_per_mol": 0.72}
{"conformer": "5", "shape": "C1-O2-C3-C4 168°; O2-C3-C4-C5 -61°; C3-C4-C5-O6 124°; C4-C5-C7-C8 90°; C5-C7-C8-C9 -135°", "energy_above_the_lowest_kcal_per_mol": 0.76}

CC(=O)c1ccc(OC(=O)[C@@H]2NOC[C@]2(C(C)C)C(F)F)c(N)c1:

{"conformer": "1", "shape": "C1-C2-C4-C5 -178°; C6-C7-O8-C9 121°; C7-O8-C9-O10 2°; O8-C9-C11-N12 -175°; C14-C15-C16-C17 170°; hydrogen bond N23-H···O10 2.14 Å", "energy_above_the_lowest_kcal_per_mol": 0.00}
{"conformer": "2", "shape": "C1-C2-C4-C5 0°; C6-C7-O8-C9 98°; C7-O8-C9-O10 8°; O8-C9-C11-N12 8°; C14-C15-C16-C17 65°", "energy_above_the_lowest_kcal_per_mol": 1.16}
{"conformer": "3", "shape": "C1-C2-C4-C5 -1°; C6-C7-O8-C9 77°; C7-O8-C9-O10 8°; O8-C9-C11-N12 40°; C14-C15-C16-C17 -57°", "energy_above_the_lowest_kcal_per_mol": 2.29}
{"conformer": "4", "shape": "C1-C2-C4-C5 -178°; C6-C7-O8-C9 75°; C7-O8-C9-O10 10°; O8-C9-C11-N12 26°; C14-C15-C16-C17 76°", "energy_above_the_lowest_kcal_per_mol": 3.07}
{"conformer": "5", "shape": "C1-C2-C4-C5 2°; C6-C7-O8-C9 -87°; C7-O8-C9-O10 -2°; O8-C9-C11-N12 33°; C14-C15-C16-C17 -55°", "energy_above_the_lowest_kcal_per_mol": 3.35}